Conformers (computed, isolated molecules, atoms numbered as in the SMILES, hydrogens last, from a machine-learned potential, ±0.1 kcal/mol)

**CS[C@@H]1CCN(C(C)=O)C(=O)C1**

conformer: shape | ΔE (kcal/mol)
- 1: C1-S2-C3-C4 -71°; C5-N6-C7-C8 -172° | 0.00
- 2: C1-S2-C3-C4 -175°; C5-N6-C7-C8 -173° | 0.01
- 3: C1-S2-C3-C4 59°; C5-N6-C7-C8 -173° | 0.68
- 4: C1-S2-C3-C4 -168°; C5-N6-C7-C8 178° | 0.78
- 5: C1-S2-C3-C4 71°; C5-N6-C7-C8 -179° | 1.12

**CC(=O)O[C@@H](CC(=O)O)c1ccc(C)cc1**

- 1: C1-C2-O4-C5 -179°; C2-O4-C5-C6 157°; O4-C5-C6-C7 -66°; C5-C6-C7-O8 -21°; C6-C7-O9-H23 177° | 0.00
- 2: C1-C2-O4-C5 176°; C2-O4-C5-C6 161°; O4-C5-C6-C7 -171°; C5-C6-C7-O8 26°; C6-C7-O9-H23 -178° | 0.42
- 3: C1-C2-O4-C5 177°; C2-O4-C5-C6 80°; O4-C5-C6-C7 -172°; C5-C6-C7-O8 22°; C6-C7-O9-H23 -178° | 0.42
- 4: C1-C2-O4-C5 -176°; C2-O4-C5-C6 94°; O4-C5-C6-C7 -62°; C5-C6-C7-O8 92°; C6-C7-O9-H23 173° | 0.70
- 5: C1-C2-O4-C5 -174°; C2-O4-C5-C6 72°; O4-C5-C6-C7 57°; C5-C6-C7-O8 -73°; C6-C7-O9-H23 -179° | 1.38

**CN([C@H]1CC[C@@H](/C=N\c2nnc[nH]2)CC1)[C@@H]1CCCC[C@@H]1CN**

- 1: C1-N2-C3-C4 -64°; C5-C6-C7-N8 -89°; C7-N8-C9-N10 17°; C1-N2-C16-C17 -169°; C20-C21-C22-N23 -79°; N2 on C3 axial; C7 on C6 equatorial; N2 on C16 equatorial; C22 on C21 axial | 0.00
- 2: C1-N2-C3-C4 -180°; C5-C6-C7-N8 -152°; C7-N8-C9-N10 -16°; C1-N2-C16-C17 54°; C20-C21-C22-N23 126° | 2.08
- 3: C1-N2-C3-C4 59°; C5-C6-C7-N8 -150°; C7-N8-C9-N10 -19°; C1-N2-C16-C17 57°; C20-C21-C22-N23 174° | 2.83
- 4: C1-N2-C3-C4 -61°; C5-C6-C7-N8 -90°; C7-N8-C9-N10 22°; C1-N2-C16-C17 -61°; C20-C21-C22-N23 168° | 3.49
- 5: C1-N2-C3-C4 -72°; C5-C6-C7-N8 -147°; C7-N8-C9-N10 -23°; C1-N2-C16-C17 -161°; C20-C21-C22-N23 -70° | 3.52

**CN([C@H]1CC[C@@H](/C=N\c2nnc[nH]2)CC1)[C@@H]1CCCC[C@H]1CN**

- 1: C1-N2-C3-C4 66°; C5-C6-C7-N8 -152°; C7-N8-C9-N10 -17°; C1-N2-C16-C17 53°; C20-C21-C22-N23 -163°; hydrogen bond N23-H···N2 2.22 Å | 0.00
- 2: C1-N2-C3-C4 -78°; C5-C6-C7-N8 -93°; C7-N8-C9-N10 22°; C1-N2-C16-C17 -84°; C20-C21-C22-N23 62° | 0.90
- 3: C1-N2-C3-C4 -46°; C5-C6-C7-N8 -151°; C7-N8-C9-N10 -18°; C1-N2-C16-C17 53°; C20-C21-C22-N23 -159°; hydrogen bond N23-H···N2 2.27 Å | 1.45
- 4: C1-N2-C3-C4 60°; C5-C6-C7-N8 -156°; C7-N8-C9-N10 -9°; C1-N2-C16-C17 65°; C20-C21-C22-N23 -57° | 2.68
- 5: C1-N2-C3-C4 -44°; C5-C6-C7-N8 -152°; C7-N8-C9-N10 -16°; C1-N2-C16-C17 -146°; C20-C21-C22-N23 67° | 4.14

**CN([C@H]1CC[C@H](/C=N/c2nnc[nH]2)CC1)[C@@H]1CCCC[C@@H]1CN**

- 1: C1-N2-C3-C4 -50°; C5-C6-C7-N8 117°; C7-N8-C9-N10 6°; C1-N2-C16-C17 -29°; C20-C21-C22-N23 66°; N2 on C3 equatorial; C7 on C6 equatorial; N2 on C16 equatorial; C22 on C21 axial | 0.00
- 2: C1-N2-C3-C4 155°; C5-C6-C7-N8 -119°; C7-N8-C9-N10 13°; C1-N2-C16-C17 38°; C20-C21-C22-N23 -52°; N2 on C3 equatorial; C7 on C6 equatorial; N2 on C16 axial; C22 on C21 equatorial; hydrogen bond N23-H···N2 2.24 Å | 1.21
- 3: C1-N2-C3-C4 37°; C5-C6-C7-N8 -2°; C7-N8-C9-N10 5°; C1-N2-C16-C17 34°; C20-C21-C22-N23 -64°; N2 on C3 equatorial; C7 on C6 equatorial; N2 on C16 equatorial; C22 on C21 axial | 2.15
- 4: C1-N2-C3-C4 -67°; C5-C6-C7-N8 120°; C7-N8-C9-N10 -8°; C1-N2-C16-C17 -170°; C20-C21-C22-N23 78°; N2 on C3 equatorial; C7 on C6 equatorial; N2 on C16 axial; C22 on C21 equatorial | 2.28
- 5: C1-N2-C3-C4 -81°; C5-C6-C7-N8 119°; C7-N8-C9-N10 7°; C1-N2-C16-C17 -78°; C20-C21-C22-N23 65°; N2 on C3 equatorial; C7 on C6 equatorial; N2 on C16 axial; C22 on C21 equatorial | 2.46

**O=C(N1CCCCC1)N1CSc2nccnc21**

- 1: O1-C2-N3-C4 154°; O1-C2-N9-C10 -16° | 0.00
- 2: O1-C2-N3-C4 -8°; O1-C2-N9-C10 -18° | 0.07
- 3: O1-C2-N3-C4 -159°; O1-C2-N9-C10 16° | 3.96
- 4: O1-C2-N3-C4 -3°; O1-C2-N9-C10 -14° | 4.16